Bond dissociation enthalpy by substituent (computed, gas phase, 298.15 K, machine-learned potential, ±0.6 kcal/mol):

substituent,molecule,product,bond dissociation enthalpy (kcal/mol)
formyl,CSc1cccc(C(=O)OCC=O)c1,CSc1[c]ccc(C(=O)OCC=O)c1 + [H],113.4
carboxy,CSc1cccc(C(=O)OCC(=O)O)c1,CSc1[c]ccc(C(=O)OCC(=O)O)c1 + [H],113.4
acetyl,CSc1cccc(C(=O)OCC(C)=O)c1,CSc1[c]ccc(C(=O)OCC(C)=O)c1 + [H],113.4
H,COC(=O)c1cccc(SC)c1,COC(=O)c1cc[c]c(SC)c1 + [H],113.4
acetamido,CSc1cccc(C(=O)OCNC(C)=O)c1,CSc1[c]ccc(C(=O)OCNC(C)=O)c1 + [H],113.4
aminomethyl,CSc1cccc(C(=O)OCCN)c1,CSc1[c]ccc(C(=O)OCCN)c1 + [H],113.4
carbamoyl,CSc1cccc(C(=O)OCC(N)=O)c1,CSc1[c]ccc(C(=O)OCC(N)=O)c1 + [H],112.6
isopropyl,CSc1cccc(C(=O)OCC(C)C)c1,CSc1[c]ccc(C(=O)OCC(C)C)c1 + [H],112.7
hydroxy,CSc1cccc(C(=O)OCO)c1,CSc1[c]ccc(C(=O)OCO)c1 + [H],113.4
acetoxy,CSc1cccc(C(=O)OCOC(C)=O)c1,CSc1[c]ccc(C(=O)OCOC(C)=O)c1 + [H],113.4
fluoro,CSc1cccc(C(=O)OCF)c1,CSc1[c]ccc(C(=O)OCF)c1 + [H],113.4
methylsulfonyl,CSc1cccc(C(=O)OCS(C)(=O)=O)c1,CSc1[c]ccc(C(=O)OCS(C)(=O)=O)c1 + [H],113.5
ethyl,CCCOC(=O)c1cccc(SC)c1,CCCOC(=O)c1cc[c]c(SC)c1 + [H],113.4
nitro,CSc1cccc(C(=O)OC[N+](=O)[O-])c1,CSc1[c]ccc(C(=O)OC[N+](=O)[O-])c1 + [H],112.9
amino,CSc1cccc(C(=O)OCN)c1,CSc1[c]ccc(C(=O)OCN)c1 + [H],112.7
cyano,CSc1cccc(C(=O)OCC#N)c1,CSc1[c]ccc(C(=O)OCC#N)c1 + [H],113.5
hydroxymethyl,CSc1cccc(C(=O)OCCO)c1,CSc1[c]ccc(C(=O)OCCO)c1 + [H],113.2
vinyl,C=CCOC(=O)c1cccc(SC)c1,C=CCOC(=O)c1cc[c]c(SC)c1 + [H],113.4
cyclopropyl,CSc1cccc(C(=O)OCC2CC2)c1,CSc1[c]ccc(C(=O)OCC2CC2)c1 + [H],113.4
phenyl,CSc1cccc(C(=O)OCc2ccccc2)c1,CSc1[c]ccc(C(=O)OCc2ccccc2)c1 + [H],113.1

substituent	molecule	product	bond dissociation enthalpy (kcal/mol)
carboxy	O=NOc1ncccc1C(=O)O	O=NOc1n[c]ccc1C(=O)O + [H]	108.6
H	2-nitrosooxypyridine, O=NOc1ccccn1	O=NOc1ccc[c]n1 + [H]	108.2
acetamido	CC(=O)Nc1cccnc1ON=O	CC(=O)Nc1cc[c]nc1ON=O + [H]	109.4
ethynyl	C#Cc1cccnc1ON=O	C#Cc1cc[c]nc1ON=O + [H]	108.4
cyclopropyl	O=NOc1ncccc1C1CC1	O=NOc1n[c]ccc1C1CC1 + [H]	108.5
acetoxy	CC(=O)Oc1cccnc1ON=O	CC(=O)Oc1cc[c]nc1ON=O + [H]	108.9
cyano	N#Cc1cccnc1ON=O	N#Cc1cc[c]nc1ON=O + [H]	108.5
mercapto	O=NOc1ncccc1S	O=NOc1n[c]ccc1S + [H]	108.9